Relaxed molecules, calculated positions (Å). Atoms in the order of the SMILES, hydrogens last

29
C10H15NO3
C 0.383 2.972 -0.726
C 1.067 1.987 -0.150
C 0.804 0.545 -0.431
C 0.117 -0.159 0.736
C -1.354 0.232 0.888
C -1.970 -0.527 2.030
C -2.520 0.051 3.095
C -2.208 -0.004 -0.360
N -1.913 -1.107 -1.105
O -3.147 0.725 -0.614
O 2.093 -0.072 -0.671
C 2.066 -1.245 -1.316
C 3.449 -1.771 -1.547
O 1.048 -1.795 -1.670
H 0.561 4.005 -0.467
H -0.383 2.766 -1.462
H 1.826 2.197 0.596
H 0.210 0.445 -1.338
H 0.642 0.091 1.660
H 0.202 -1.239 0.605
H -1.438 1.299 1.088
H -1.954 -1.609 1.949
H -2.952 -0.538 3.891
H -2.561 1.128 3.189
H -0.985 -1.502 -1.112
H -2.451 -1.210 -1.949
H 3.994 -1.802 -0.606
H 3.391 -2.761 -1.985
H 3.982 -1.100 -2.217

Bonds of each atom but hydrogen, with their lengths:
C1: C2 1.330, H15 1.080, H16 1.082
C2: C1 1.330, C3 1.492, H17 1.085
C3: C2 1.492, C4 1.526, O11 1.449, H18 1.089
C4: C3 1.526, C5 1.530, H19 1.092, H20 1.091
C5: C4 1.530, C6 1.503, C8 1.531, H21 1.089
C6: C5 1.503, C7 1.331, H22 1.085
C7: C6 1.331, H23 1.080, H24 1.082
C8: C5 1.531, N9 1.363, O10 1.216
N9: C8 1.363, H25 1.009, H26 1.006
O10: C8 1.216
O11: C3 1.449, C12 1.339
C12: O11 1.339, C13 1.498, O14 1.210
C13: C12 1.498, H27 1.088, H28 1.084, H29 1.088
O14: C12 1.210

Double bonds: C1=C2, C6=C7, C8=O10, C12=O14

SMILES: C=C[C@H](C[C@H](C=C)C(N)=O)OC(C)=O

19
C7H9NO2
C 1.108 -0.324 -2.759
C 1.426 0.593 -1.623
O 2.468 1.146 -1.415
O 0.341 0.701 -0.797
C 0.528 1.369 0.392
C -0.357 1.214 1.372
C -1.547 0.307 1.290
C -1.240 -1.107 1.812
C -0.276 -1.805 0.960
N 0.473 -2.345 0.265
H 0.167 -0.037 -3.222
H 0.992 -1.330 -2.357
H 1.915 -0.298 -3.482
H 1.413 1.982 0.447
H -0.172 1.751 2.291
H -1.896 0.235 0.262
H -2.364 0.710 1.887
H -2.149 -1.705 1.853
H -0.831 -1.058 2.822

Bonds of each atom but hydrogen, with their lengths:
C1: C2 1.494, H11 1.087, H12 1.090, H13 1.084
C2: C1 1.494, O3 1.198, O4 1.368
O3: C2 1.198
O4: C2 1.368, C5 1.377
C5: O4 1.377, C6 1.330, H14 1.078
C6: C5 1.330, C7 1.498, H15 1.080
C7: C6 1.498, C8 1.538, H16 1.088, H17 1.089
C8: C7 1.538, C9 1.464, H18 1.089, H19 1.091
C9: C8 1.464, N10 1.156
N10: C9 1.156

Double bonds: C2=O3, C5=C6
Triple bond: C9#N10

SMILES: CC(=O)O/C=C\CCC#N